# Conformers (computed, isolated molecules, atoms numbered as in the SMILES, hydrogens last, machine-learned potential, ±0.004 eV)

## CC(C)/C(O)=C\C(=O)C[S@](C)=O

conformer: shape | ΔE (eV)
1: C1-C2-C4-O5 -32°; C2-C4-O5-H20 -179°; C4-C6-C7-O8 3°; C6-C7-C9-S10 66°; C7-C9-S10-C11 46° | 0.000
2: C1-C2-C4-O5 -39°; C2-C4-O5-H20 -175°; C4-C6-C7-O8 9°; C6-C7-C9-S10 -68°; C7-C9-S10-C11 -175° | 0.040
3: C1-C2-C4-O5 43°; C2-C4-O5-H20 179°; C4-C6-C7-O8 -8°; C6-C7-C9-S10 -58°; C7-C9-S10-C11 -172° | 0.048
4: C1-C2-C4-O5 -90°; C2-C4-O5-H20 -6°; C4-C6-C7-O8 -10°; C6-C7-C9-S10 77°; C7-C9-S10-C11 48° | 0.070
5: C1-C2-C4-O5 93°; C2-C4-O5-H20 7°; C4-C6-C7-O8 4°; C6-C7-C9-S10 79°; C7-C9-S10-C11 52° | 0.082

## CC(C)/C(O)=C/C(=O)Cc1ccc(C#N)cc1

1: C1-C2-C4-O5 -61°; C2-C4-O5-H25 180°; C4-C6-C7-O8 -1°; C6-C7-C9-C10 -84°; C7-C9-C10-C11 115°; hydrogen bond O5-H···O8 1.65 Å | 0.000
2: C1-C2-C4-O5 -61°; C2-C4-O5-H25 180°; C4-C6-C7-O8 -1°; C6-C7-C9-C10 -78°; C7-C9-C10-C11 -65°; hydrogen bond O5-H···O8 1.65 Å | 0.000
3: C1-C2-C4-O5 -62°; C2-C4-O5-H25 180°; C4-C6-C7-O8 0°; C6-C7-C9-C10 -53°; C7-C9-C10-C11 111°; hydrogen bond O5-H···O8 1.65 Å | 0.010
4: C1-C2-C4-O5 67°; C2-C4-O5-H25 -179°; C4-C6-C7-O8 1°; C6-C7-C9-C10 -82°; C7-C9-C10-C11 -71°; hydrogen bond O5-H···O8 1.65 Å | 0.013
5: C1-C2-C4-O5 -170°; C2-C4-O5-H25 -179°; C4-C6-C7-O8 0°; C6-C7-C9-C10 -62°; C7-C9-C10-C11 -66°; hydrogen bond O5-H···O8 1.65 Å | 0.015

## CC(C)/C(O)=C\C(=O)Cc1ccc(C#N)cc1

1: C1-C2-C4-O5 -48°; C2-C4-O5-H25 -177°; C4-C6-C7-O8 8°; C6-C7-C9-C10 -77°; C7-C9-C10-C11 -64° | 0.000
2: C1-C2-C4-O5 -89°; C2-C4-O5-H25 177°; C4-C6-C7-O8 -8°; C6-C7-C9-C10 -82°; C7-C9-C10-C11 -64° | 0.003
3: C1-C2-C4-O5 60°; C2-C4-O5-H25 -180°; C4-C6-C7-O8 -3°; C6-C7-C9-C10 -78°; C7-C9-C10-C11 119° | 0.004
4: C1-C2-C4-O5 89°; C2-C4-O5-H25 6°; C4-C6-C7-O8 10°; C6-C7-C9-C10 -81°; C7-C9-C10-C11 -67° | 0.022
5: C1-C2-C4-O5 -89°; C2-C4-O5-H25 -6°; C4-C6-C7-O8 -8°; C6-C7-C9-C10 176°; C7-C9-C10-C11 67° | 0.047